Computed bonds broken and formed (isolated molecules, 298.15 K, bond dissociation enthalpies in kJ/mol, machine-learned potential, ±2 kJ/mol):

CC#CCC(O)(C#N)OC + ammonia (N) → CC#CCN + COC(O)C#N; broken C-C in CC#CCC(O)(C#N)OC 296.0, N-H in ammonia (N) 448.6; formed C-N in CC#CCN 307.2, C-H in COC(O)C#N 368.6; ΔH 744.6 - 675.8 = 68.8 kJ/mol

ON=CC1CCCCN1 + ammonia (N) → NC=NO + piperidine (C1CCNCC1); broken C-C in ON=CC1CCCCN1 377.3, N-H in ammonia (N) 448.6; formed C-N in NC=NO 432.7, C-H in piperidine (C1CCNCC1) 384.3; ΔH 825.9 - 817.0 = 8.9 kJ/mol

C=CCC=NO + water (O) → C=CC(O)C=NO + hydrogen ([H][H]); broken C-H in C=CCC=NO 320.6, O-H in water (O) 496.4; formed C-O in C=CC(O)C=NO 297.9, H-H in hydrogen ([H][H]) 435.4; ΔH 817.0 - 733.3 = 83.7 kJ/mol